**Deprotonation enthalpies of OCCC=CC=CB(O)O (computed, isolated molecules, 298.15 K, ±2 kJ/mol)**

{"ion_formed": "[O-]B(O)C=CC=CCCO", "atom": "O", "deprotonation_enthalpy_kj_per_mol": 1478.9}
{"ion_formed": "[O-]CCC=CC=CB(O)O", "atom": "O", "deprotonation_enthalpy_kj_per_mol": 1543.4}